Distorted molecules: calculated positions (Å) and forces (kJ/mol/Å, ±0.9); atoms in the order of the SMILES, hydrogens last

O/C(=C\OC(F)(F)F)C[SiH3]

Energy above the relaxed shape: 955.7 kJ/mol

17
positions, forces
O 0.554 -1.417 0.650 313.8 -596.3 949.6
C 0.562 -0.434 -0.050 1337.5 786.6 1268.3
C -0.069 -0.517 -0.968 -1072.7 468.1 -2446.0
O -0.795 -1.627 -1.450 -344.3 244.0 149.9
C -2.200 -1.260 -1.447 -80.1 -482.2 -393.0
F -2.843 -0.773 -0.378 186.4 -58.9 -235.8
F -2.617 -0.594 -2.735 138.2 -156.0 457.8
F -2.723 -2.766 -1.692 77.8 447.6 89.8
C 1.651 0.811 0.401 -1733.7 318.8 41.1
Si 0.966 1.757 1.983 155.6 -55.7 -187.3
H -0.061 -2.089 0.517 -152.4 -134.4 -81.6
H 0.205 0.378 -2.007 -136.0 -256.5 318.6
H 1.864 1.462 -0.420 -167.3 122.5 -108.3
H 2.462 0.581 0.355 1598.7 -641.7 87.4
H 1.842 3.125 1.948 -116.1 -159.0 59.1
H -0.430 1.949 1.484 19.9 21.9 72.2
H 1.142 0.674 3.080 -25.4 131.1 -41.8

Bond to hydrogen, length, relaxed length, force on H away from its neighbour:
O1–H11 0.921 0.963 211.7
C3–H12 1.398 1.076 -427.5
C9–H13 1.069 1.090 124.4
C9–H14 0.844 1.093 1705.8
Si10–H15 1.625 1.476 -197.7
Si10–H16 1.495 1.475 -39.9
Si10–H17 1.552 1.472 -123.9

CP(C)BCc1cccs1

Energy above the relaxed shape: 38.7 kJ/mol

22
positions, forces
C -0.703 0.458 -2.552 -54.2 -75.6 55.4
P 0.049 1.833 -1.613 109.1 -71.4 61.2
C -1.337 2.814 -1.030 -262.9 -138.5 -114.7
B 0.956 1.133 -0.086 -110.0 67.1 -158.4
C 1.655 -0.226 -0.110 206.2 -193.4 73.2
C 0.940 -1.154 0.863 -103.6 59.9 -35.7
C 1.258 -1.639 2.096 162.8 42.3 -72.8
C 0.238 -2.383 2.702 127.3 -40.4 196.0
C -0.882 -2.422 2.001 -212.1 -5.5 -110.0
S -0.721 -1.538 0.544 -12.0 -4.3 -38.1
H 0.020 -0.331 -2.772 8.0 18.6 13.6
H -1.566 -0.021 -2.040 54.3 36.1 -11.3
H -1.063 0.816 -3.493 -19.0 31.0 -62.6
H -1.817 3.345 -1.872 36.5 -11.6 27.0
H -1.052 3.519 -0.324 63.2 119.6 127.4
H -2.174 2.177 -0.600 103.9 59.3 -28.9
H 1.037 1.858 0.811 13.7 45.2 77.8
H 1.763 -0.758 -1.072 -27.7 42.6 18.5
H 2.714 -0.183 0.292 -93.6 20.3 -37.1
H 2.277 -1.507 2.445 -23.9 -9.5 34.9
H 0.356 -2.850 3.671 -3.1 -2.5 -11.2
H -1.833 -2.895 2.238 37.0 10.7 -4.1

Bond to hydrogen, length, relaxed length, force on H away from its neighbour:
C1–H11 1.093 1.088 -10.9
C1–H12 1.112 1.090 -62.9
C1–H13 1.069 1.089 71.9
C3–H14 1.105 1.088 -42.0
C3–H15 1.038 1.089 185.3
C3–H16 1.136 1.089 -120.7
B4–H17 1.156 1.194 89.7
C5–H18 1.105 1.091 -39.3
C5–H19 1.134 1.091 -99.8
C7–H20 1.085 1.080 -12.4
C8–H21 1.082 1.080 -9.3
C9–H22 1.088 1.076 -37.9